Reaction enthalpies from bond strengths (calculated, gas phase, 298.15 K, bond dissociation enthalpies in kJ/mol, machine-learned potential, ±3 kJ/mol)

Nc1cc(NS(=O)(=O)c2nn[nH]n2)c(F)nc1C(F)F + CCl → C + Nc1cc(NS(=O)(=O)c2nn[nH]n2)c(F)nc1C(F)(F)Cl; broken H-C in Nc1cc(NS(=O)(=O)c2nn[nH]n2)c(F)nc1C(F)F 400, C-Cl in CCl 350; formed H-C in C 438, C-Cl in Nc1cc(NS(=O)(=O)c2nn[nH]n2)c(F)nc1C(F)(F)Cl 323; ΔH 750 - 761 = -11 kJ/mol